Calculated isomers (isolated molecules, 298.15 K, machine-learned potential, ±1.1 kJ/mol)

C15H24N2O3

| isomer | relative enthalpy (kJ/mol) |
| --- | --- |
| CO[C@@H]1CCC[C@H](OC[C@@H]2CCc3nc[nH]c32)CCO1 | 3.9 |
| CO[C@@H]1CCC[C@@H](OC[C@@H]2CCc3nc[nH]c32)CCO1 | 0.0 |
| CO[C@@H]1CCC[C@@H](OC[C@H]2CCc3nc[nH]c32)CCO1 | 3.8 |
| CO[C@@H]1CCC[C@H](OC[C@H]2CCc3nc[nH]c32)CCO1 | 10.3 |

C8H14O3

| isomer | relative enthalpy (kJ/mol) |
| --- | --- |
| CC[C@@H]1CCC[C@H](C(=O)O)O1 | 0.0 |
| CC[C@@H]1CCC[C@@H](C(=O)O)O1 | 8.6 |